## Isomers (calculated, gas phase, 298.15 K, ±1.9 kJ/mol)

### C4H7NO4S

{"isomer": "CC(=O)OCSC[N+](=O)[O-]", "delta_h_relative_to_the_lowest_isomer_listed_kj_per_mol": 268.7}
{"isomer": "O=C(O)CCSC[N+](=O)[O-]", "delta_h_relative_to_the_lowest_isomer_listed_kj_per_mol": 233.5}
{"isomer": "CC(=O)O/N=C/S(C)(=O)=O", "delta_h_relative_to_the_lowest_isomer_listed_kj_per_mol": 223.1}
{"isomer": "CC(=O)N(C(=O)O)[S@@](C)=O", "delta_h_relative_to_the_lowest_isomer_listed_kj_per_mol": 0.0}

### C7H5ClN2

{"isomer": "C#Cc1nccc(CCl)n1", "delta_h_relative_to_the_lowest_isomer_listed_kj_per_mol": 216.4}
{"isomer": "CC#Cc1nccc(Cl)n1", "delta_h_relative_to_the_lowest_isomer_listed_kj_per_mol": 197.4}
{"isomer": "N#Cc1cc(Cl)ccc1N", "delta_h_relative_to_the_lowest_isomer_listed_kj_per_mol": 25.6}
{"isomer": "Clc1nc2ccccc2[nH]1", "delta_h_relative_to_the_lowest_isomer_listed_kj_per_mol": 0.0}

### C13H25FN3O3P

{"isomer": "C[C@@H]1C[C@@](F)([C@H](C)[C@@H]2COC[C@H]2[N+](=O)[O-])N[C@@H](P(C)C)N1", "delta_h_relative_to_the_lowest_isomer_listed_kj_per_mol": 14.6}
{"isomer": "C[C@@H]1C[C@@](F)([C@H](C)[C@H]2COC[C@H]2[N+](=O)[O-])N[C@H](P(C)C)N1", "delta_h_relative_to_the_lowest_isomer_listed_kj_per_mol": 11.2}
{"isomer": "C[C@@H]1C[C@](F)([C@@H](C)[C@@H]2COC[C@H]2[N+](=O)[O-])N[C@H](P(C)C)N1", "delta_h_relative_to_the_lowest_isomer_listed_kj_per_mol": 0.7}
{"isomer": "C[C@@H]1C[C@@](F)([C@@H](C)[C@@H]2COC[C@H]2[N+](=O)[O-])N[C@@H](P(C)C)N1", "delta_h_relative_to_the_lowest_isomer_listed_kj_per_mol": 0.0}